# Isomers of C15H28N2O4, computed (gas phase, 298.15 K, ±4 kJ/mol)

| isomer | ΔH relative to the lowest isomer listed (kJ/mol) |
| --- | --- |
| COC(=O)[C@]12CC[C@H](C)[C@@]1(C)N[C@@H]2O[C@H](CN(C)C)OC | 0 |
| CC(C)(C)CC(C)(C)[C@H]1CN(C(=O)O)[C@@H]1OCC/C=N\O | 32 |
| CCO[C@H]1C[C@@H]1O[C@H](C)CC(=O)[C@H]1NCNC[C@H]1CCO | 83 |